Vibrations (computed, gas phase, harmonic)

CP(C)[C@H]1O[C@H]1CC#N, C6H10NOP

Vibrational wavenumbers, cm⁻¹: 37, 49, 108, 157, 184, 200, 209, 228, 281, 337, 364, 396, 460, 541, 689, 720, 733, 802, 833, 885, 910, 918, 953, 971, 973, 1032, 1112, 1154, 1236, 1274, 1318, 1320, 1334, 1349, 1464, 1468, 1469, 1472, 1478, 1483, 2298, 3026, 3030, 3073, 3086, 3115, 3119, 3124, 3130, 3133, 3143
Zero-point energy: 4.102 eV
Entropy at 298.15 K (vibrations below 60 cm^-1 counted as 60): 428.0 J/(mol K)
Rotational constants (GHz): 2.045, 1.011, 0.756

CP(C)[C@H]1O[C@H]1CC(=O)O, C6H11O3P

Vibrational wavenumbers, cm⁻¹: 37, 45, 69, 111, 164, 188, 197, 211, 229, 285, 333, 402, 407, 477, 552, 638, 666, 690, 725, 733, 814, 832, 882, 892, 918, 932, 973, 978, 1038, 1108, 1153, 1174, 1230, 1275, 1307, 1316, 1329, 1345, 1418, 1458, 1468, 1470, 1476, 1478, 1485, 1810, 3026, 3028, 3068, 3080, 3114, 3115, 3115, 3131, 3137, 3142, 3768
Zero-point energy: 4.553 eV
Entropy at 298.15 K (vibrations below 60 cm^-1 counted as 60): 451.2 J/(mol K)
Rotational constants (GHz): 1.824, 0.744, 0.613

CP(C)[C@H]1O[C@@H]1CC(=O)O, C6H11O3P

Vibrational wavenumbers, cm⁻¹: 35, 46, 68, 108, 139, 196, 206, 215, 234, 268, 345, 353, 441, 520, 535, 630, 664, 686, 718, 733, 817, 837, 876, 890, 911, 934, 975, 980, 1057, 1124, 1137, 1174, 1244, 1261, 1307, 1311, 1321, 1335, 1405, 1452, 1466, 1474, 1478, 1488, 1493, 1822, 3033, 3037, 3052, 3101, 3119, 3124, 3127, 3128, 3134, 3159, 3771
Zero-point energy: 4.556 eV
Entropy at 298.15 K (vibrations below 60 cm^-1 counted as 60): 453.0 J/(mol K)
Rotational constants (GHz): 3.103, 0.478, 0.452

CP(C)[C@H]1O[C@@H]1OC(F)(F)F, C5H8F3O2P

Vibrational wavenumbers, cm⁻¹: 32, 56, 60, 118, 148, 193, 204, 213, 234, 267, 354, 356, 434, 449, 540, 619, 665, 672, 693, 730, 741, 817, 838, 873, 905, 922, 967, 978, 1074, 1147, 1160, 1210, 1262, 1280, 1314, 1318, 1329, 1344, 1467, 1473, 1476, 1484, 1488, 3034, 3036, 3127, 3128, 3130, 3130, 3133, 3172
Zero-point energy: 3.645 eV
Entropy at 298.15 K (vibrations below 60 cm^-1 counted as 60): 458.2 J/(mol K)
Rotational constants (GHz): 2.479, 0.417, 0.405

CP(C)[C@H]1O[C@H]1[N+](=O)[O-], C4H8NO3P

Vibrational wavenumbers, cm⁻¹: 22, 48, 105, 138, 194, 200, 212, 265, 287, 355, 411, 504, 666, 677, 692, 731, 787, 830, 834, 886, 903, 942, 972, 1010, 1120, 1129, 1260, 1315, 1320, 1337, 1399, 1421, 1467, 1469, 1478, 1482, 1631, 3027, 3030, 3089, 3117, 3119, 3131, 3135, 3199
Zero-point energy: 3.431 eV
Entropy at 298.15 K (vibrations below 60 cm^-1 counted as 60): 420.5 J/(mol K)
Rotational constants (GHz): 2.365, 0.951, 0.851

CP(C)[C@H]1O[C@@H]1[N+](=O)[O-], C4H8NO3P

Vibrational wavenumbers, cm⁻¹: 49, 70, 114, 154, 199, 202, 224, 261, 278, 334, 441, 494, 650, 695, 727, 741, 774, 825, 844, 883, 919, 947, 976, 982, 1123, 1153, 1254, 1288, 1318, 1333, 1397, 1423, 1468, 1473, 1480, 1487, 1630, 3036, 3038, 3129, 3130, 3133, 3133, 3138, 3208
Zero-point energy: 3.444 eV
Entropy at 298.15 K (vibrations below 60 cm^-1 counted as 60): 417.8 J/(mol K)
Rotational constants (GHz): 3.196, 0.747, 0.684